Computed acidities (gas phase, 298.15 K, from a machine-learned potential, ±0.02 eV):

O=C(O)C1CCCC(CO)O1

| ion formed | atom | deprotonation enthalpy (eV) |
| --- | --- | --- |
| O=C([O-])C1CCCC(CO)O1 | O | 14.580 |
| O=C(O)C1CCCC(C[O-])O1 | O | 15.777 |
| O=C(O)[C-]1CCCC(CO)O1 | C | 15.804 |

CSc1cc(C(N)=O)on1

| ion formed | atom | deprotonation enthalpy (eV) |
| --- | --- | --- |
| CSc1cc(C([NH-])=O)on1 | N | 15.136 |

CC(=O)CC1NC(=O)C1[Si](C)(C)C

| ion formed | atom | deprotonation enthalpy (eV) |
| --- | --- | --- |
| CC(=O)CC1[N-]C(=O)C1[Si](C)(C)C | N | 15.142 |
| CC(=O)[CH-]C1NC(=O)C1[Si](C)(C)C | C | 15.246 |
| [CH2-]C(=O)CC1NC(=O)C1[Si](C)(C)C | C | 15.424 |
| CC(=O)CC1NC(=O)[C-]1[Si](C)(C)C | C | 15.554 |